# Calculated electron affinities of radicals (isolated molecules, 298.15 K, ±1.8 kJ/mol)

| radical | anion | electron affinity (kJ/mol) |
| --- | --- | --- |
| O=C(O)[C]1NC1O | O=C(O)[C-]1NC1O | 199.2 |
| N#C[C]1CC1O | N#C[C-]1CC1O | 213.7 |
| O=C(O)C1[N]C1O | O=C(O)C1[N-]C1O | 239.9 |
| [O]C(=O)C1NC1O | O=C([O-])C1NC1O | 400.2 |